Calculated conformers (isolated molecules, atoms numbered as in the SMILES, hydrogens last, machine-learned potential, ±0.1 kcal/mol):

**CC(=O)OCC(=N)OC[S@](C)=O**

conformer: shape | energy above the lowest (kcal/mol)
- 1: C1-C2-O4-C5 -180°; C2-O4-C5-C6 74°; O4-C5-C6-N7 25°; C5-C6-O8-C9 180°; C6-O8-C9-S10 -74° | 0.00
- 2: C1-C2-O4-C5 -179°; C2-O4-C5-C6 -175°; O4-C5-C6-N7 2°; C5-C6-O8-C9 -179°; C6-O8-C9-S10 -84° | 0.32
- 3: C1-C2-O4-C5 -178°; C2-O4-C5-C6 -88°; O4-C5-C6-N7 -3°; C5-C6-O8-C9 -178°; C6-O8-C9-S10 -107° | 0.62
- 4: C1-C2-O4-C5 -180°; C2-O4-C5-C6 180°; O4-C5-C6-N7 3°; C5-C6-O8-C9 -176°; C6-O8-C9-S10 173° | 1.20
- 5: C1-C2-O4-C5 -179°; C2-O4-C5-C6 -175°; O4-C5-C6-N7 1°; C5-C6-O8-C9 178°; C6-O8-C9-S10 -174° | 1.21

**CNc1c(C)oc(C(F)(F)F)c1[C@](C)(/C=N\O)CB(O)O**

- 1: C1-N2-C3-C4 -19°; O6-C7-C8-F9 -118°; C7-C12-C13-C14 -25°; C12-C13-C15-N16 55°; C15-N16-O17-H33 179° | 0.00
- 2: C1-N2-C3-C4 85°; O6-C7-C8-F9 -43°; C7-C12-C13-C14 62°; C12-C13-C15-N16 -57°; C15-N16-O17-H33 176° | 5.66
- 3: C1-N2-C3-C4 -70°; O6-C7-C8-F9 118°; C7-C12-C13-C14 -102°; C12-C13-C15-N16 -53°; C15-N16-O17-H33 11° | 7.55

**CC(C)(C#N)CBr**

conformer: shape; energy above the lowest (kcal/mol)
- 1: C1-C2-C6-Br7 62°; 0.00
- 2: C1-C2-C6-Br7 179°; 0.58